Enthalpies of isomers, calculated (isolated molecules, 298.15 K)

C18H20N2S (±1.3 kJ/mol):

| isomer | ΔH relative to the lowest isomer listed (kJ/mol) |
| --- | --- |
| CN(C)[C@@H]1CCSC[C@@H]1C#Cc1ccc2ncccc2c1 | 2.1 |
| CN(C)[C@@H]1CCSC[C@H]1C#Cc1ccc2ncccc2c1 | 0.0 |

C9H14N2O (±2 kJ/mol):

| isomer | ΔH relative to the lowest isomer listed (kJ/mol) |
| --- | --- |
| CC#C/C=C\N(C)CNC(C)=O | 48.9 |
| CC#CCN(C)/C=C\NC(C)=O | 81.2 |
| C=C/C=C\N[C@@H](C=C)NC(C)=O | 0.0 |

C5H7NO2S (±0.8 kJ/mol):

| isomer | ΔH relative to the lowest isomer listed (kJ/mol) |
| --- | --- |
| O=C1N[C@@H]([C@@H]2CO2)[C@H]1S | 0.9 |
| O=C1N[C@@H]([C@H]2CO2)[C@@H]1S | 0.7 |
| O=C1N[C@@H]([C@H]2CO2)[C@H]1S | 2.3 |
| O=C1N[C@@H]([C@@H]2CO2)[C@@H]1S | 0.0 |

C5H6O4S (±0.8 kJ/mol):

| isomer | ΔH relative to the lowest isomer listed (kJ/mol) |
| --- | --- |
| O=C(O)C(=O)/C=C\[C@@H](O)S | 8.0 |
| O=C(O)C(=O)/C=C/[C@@H](O)S | 0.0 |

C11H14N2O2 (±1 kJ/mol):

| isomer | ΔH relative to the lowest isomer listed (kJ/mol) |
| --- | --- |
| CN1CC[C@@H]1O[C@H](C=O)c1cccnc1 | 0.0 |
| CN1CC[C@@H]1O[C@@H](C=O)c1cccnc1 | 2.3 |

C9H15NS (±2 kJ/mol):

| isomer | ΔH relative to the lowest isomer listed (kJ/mol) |
| --- | --- |
| C1C[C@@H]2SC[C@@H]3CC[C@@H]3[C@@H]2N1 | 88.5 |
| CC(C)(C)c1ccc(CN)s1 | 0.0 |

C10H7NO2S (±3 kJ/mol):

| isomer | ΔH relative to the lowest isomer listed (kJ/mol) |
| --- | --- |
| O=C(Oc1cncs1)c1ccccc1 | 81.8 |
| O=C(Oc1ccccc1)c1cnsc1 | 70.6 |
| O=C(Oc1ccccc1)c1cscn1 | 69.5 |
| O=C(O)c1nc(-c2ccccc2)cs1 | 0.0 |

C6H4N2O2 (±1.9 kJ/mol):

| isomer | ΔH relative to the lowest isomer listed (kJ/mol) |
| --- | --- |
| O=Cc1ccnc(C=O)n1 | 50.6 |
| C#Cc1coc(C(N)=O)n1 | 122.3 |
| N#Cc1cccnc1OO | 248.6 |
| N#Cc1ccc(C(N)=O)o1 | 0.0 |
| N#CCc1cc(C=O)on1 | 168.5 |